Computed bonds broken and formed (isolated molecules, 298.15 K, bond dissociation enthalpies in kJ/mol, from a machine-learned potential, ±2 kJ/mol):

CCCC(C)(C)CN + methane (C) -> butane (CCCC) + CC(C)CN
Broken: C-C in CCCC(C)(C)CN 359.4, C-H in methane (C) 438.0
Formed: C-C in butane (CCCC) 373.9, C-H in CC(C)CN 406.2
ΔH = 797.4 - 780.1 = 17.3 kJ/mol

CCCC(C)(C)CO + chloromethane (CCl) -> butane (CCCC) + CC(C)(Cl)CO
Broken: C-C in CCCC(C)(C)CO 359.8, C-Cl in chloromethane (CCl) 349.7
Formed: C-C in butane (CCCC) 373.9, C-Cl in CC(C)(Cl)CO 363.9
ΔH = 709.5 - 737.8 = -28.3 kJ/mol

CCCC(C)(C)F + water (O) -> CC(O)CC(C)(C)F + hydrogen ([H][H])
Broken: C-H in CCCC(C)(C)F 411.9, O-H in water (O) 496.4
Formed: C-O in CC(O)CC(C)(C)F 401.7, H-H in hydrogen ([H][H]) 435.4
ΔH = 908.3 - 837.1 = 71.2 kJ/mol